Computed geometry (isolated molecules, Å, at the energy minimum):

CC(C)C/C(O)=C\[Si](C)(C)C, C9H20OSi:

31
C9H20OSi
C -1.886 -0.774 -2.923
C -1.925 0.086 -1.668
C -1.215 1.413 -1.899
C -1.307 -0.685 -0.495
C -1.368 0.049 0.805
O -2.664 0.380 1.096
C -0.334 0.358 1.602
Si 1.461 -0.060 1.364
C 2.361 0.658 2.836
C 2.173 0.687 -0.198
C 1.733 -1.911 1.327
H -0.854 -1.014 -3.191
H -2.336 -0.254 -3.768
H -2.421 -1.713 -2.778
H -2.967 0.290 -1.414
H -1.697 1.972 -2.701
H -0.174 1.248 -2.184
H -1.221 2.032 -1.002
H -0.269 -0.926 -0.726
H -1.842 -1.632 -0.377
H -2.676 0.839 1.939
H -0.586 0.893 2.519
H 1.987 0.233 3.769
H 3.430 0.451 2.781
H 2.233 1.740 2.887
H 1.966 1.757 -0.250
H 1.766 0.226 -1.098
H 3.256 0.551 -0.217
H 1.213 -2.380 0.490
H 2.795 -2.143 1.231
H 1.368 -2.374 2.244

Rotational constants (GHz): 1.342, 0.528, 0.476

Oc1ncc2c(C(F)(F)F)ccnc2n1, C8H4F3N3O:

19
C8H4F3N3O
O 3.397 -1.001 -2.078
C 2.309 -0.675 -1.380
N 2.479 -0.769 -0.038
C 1.432 -0.463 0.682
C 0.196 -0.061 0.111
C -0.975 0.277 0.829
C -0.991 0.233 2.334
F -0.707 -0.993 2.788
F -2.176 0.578 2.831
F -0.080 1.066 2.852
C -2.092 0.643 0.133
C -2.023 0.672 -1.280
N -0.960 0.369 -1.986
C 0.152 -0.000 -1.299
N 1.238 -0.317 -2.041
H 3.164 -0.899 -3.008
H 1.548 -0.531 1.756
H -3.008 0.907 0.637
H -2.902 0.963 -1.842

Rotational constants (GHz): 1.140, 0.452, 0.343

O=S(=O)(Nc1cocc1O)c1nncs1, C6H5N3O4S2:

20
C6H5N3O4S2
O -1.242 2.876 0.870
S -1.199 1.457 0.810
O -2.212 0.639 1.376
N 0.241 1.008 1.391
C 0.649 -0.344 1.382
C 0.221 -1.346 2.189
O 0.864 -2.490 1.877
C 1.725 -2.219 0.849
C 1.629 -0.913 0.499
O 2.346 -0.246 -0.433
C -1.158 1.012 -0.912
N -0.050 0.857 -1.578
N -0.269 0.560 -2.894
C -1.540 0.506 -3.165
S -2.583 0.798 -1.834
H 0.960 1.695 1.211
H -0.514 -1.388 2.970
H 2.327 -3.033 0.494
H 1.718 0.285 -0.951
H -1.913 0.286 -4.152

Rotational constants (GHz): 0.761, 0.425, 0.342

CC(=O)c1cccc(C(=O)CS(C)(=O)=O)c1, C11H12O4S:

28
C11H12O4S
C 0.971 -3.039 1.320
C 1.236 -1.971 2.348
O 1.805 -2.222 3.391
C 0.782 -0.574 2.057
C 1.088 0.435 2.970
C 0.711 1.749 2.718
C 0.029 2.063 1.551
C -0.299 1.058 0.639
C -1.015 1.445 -0.602
O -1.077 2.601 -0.972
C -1.708 0.378 -1.433
S -0.685 -0.260 -2.753
C -0.374 1.143 -3.772
O 0.557 -0.687 -2.174
O -1.489 -1.191 -3.486
C 0.077 -0.260 0.898
H -0.102 -3.181 1.192
H 1.420 -3.967 1.656
H 1.381 -2.755 0.350
H 1.627 0.168 3.868
H 0.954 2.527 3.428
H -0.259 3.081 1.328
H -2.591 0.811 -1.897
H -1.988 -0.508 -0.866
H -1.314 1.496 -4.184
H 0.280 0.780 -4.562
H 0.116 1.915 -3.187
H -0.135 -1.033 0.175

Rotational constants (GHz): 0.779, 0.311, 0.236

COC(=O)/C=C/C(=O)OCN(C)C, C8H13NO4:

26
C8H13NO4
C -4.216 3.761 0.294
O -2.908 3.266 0.600
C -2.729 1.969 0.312
O -3.581 1.261 -0.165
C -1.353 1.540 0.658
C -0.975 0.276 0.462
C 0.401 -0.156 0.815
O 1.252 0.574 1.261
O 0.556 -1.464 0.574
C 1.884 -2.038 0.850
N 2.680 -2.191 -0.304
C 3.119 -0.938 -0.896
C 2.114 -3.092 -1.292
H -4.422 3.645 -0.767
H -4.205 4.808 0.573
H -4.966 3.217 0.863
H -0.671 2.268 1.072
H -1.658 -0.453 0.051
H 1.653 -3.010 1.274
H 2.374 -1.392 1.570
H 2.301 -0.397 -1.388
H 3.539 -0.296 -0.127
H 3.883 -1.149 -1.642
H 1.234 -2.672 -1.792
H 1.826 -4.026 -0.812
H 2.868 -3.311 -2.046

Rotational constants (GHz): 2.290, 0.266, 0.257

O/N=C/[C@H]1C[C@@H]2C[C@H](Oc3cccnc3)N[C@H]2CCN1, C14H20N4O2:

40
C14H20N4O2
O 4.938 3.571 0.345
N 3.937 2.601 0.509
C 2.786 3.116 0.342
C 1.533 2.295 0.464
C 1.822 0.817 0.771
C 0.651 0.081 1.407
C 0.798 -1.457 1.374
C -0.480 -1.953 0.712
O -0.155 -2.110 -0.693
C -1.131 -2.566 -1.517
C -0.859 -2.532 -2.884
C -1.814 -3.004 -3.764
C -3.016 -3.492 -3.257
N -3.290 -3.528 -1.955
C -2.364 -3.073 -1.103
N -1.417 -0.906 0.971
C -0.708 0.356 0.750
C -1.445 1.524 1.377
C -0.789 2.875 1.094
N 0.636 3.004 1.375
H 5.741 3.067 0.496
H 2.676 4.174 0.119
H 1.042 2.351 -0.512
H 2.103 0.322 -0.162
H 2.690 0.745 1.428
H 0.565 0.393 2.450
H 0.874 -1.870 2.377
H 1.663 -1.784 0.802
H -0.834 -2.913 1.085
H 0.091 -2.143 -3.221
H -1.636 -2.997 -4.829
H -3.784 -3.867 -3.919
H -2.629 -3.130 -0.056
H -2.278 -0.984 0.448
H -0.563 0.544 -0.324
H -1.502 1.347 2.454
H -2.474 1.559 1.006
H -1.311 3.646 1.662
H -0.920 3.126 0.039
H 0.852 2.797 2.341

Rotational constants (GHz): 0.655, 0.154, 0.143